# Geometry of O=C(OCOc1cccc2ccccc12)[C@@H]1CC[C@@H]2CCC[C@H]21, C20H22O3, calculated (gas phase, Å, at the energy minimum)

Rotational constants (GHz): 0.350, 0.280, 0.217

45
O=C(OCOc1cccc2ccccc12)[C@@H]1CC[C@@H]2CCC[C@H]21 C20H22O3
C 1.28 0.59 0.29
C -1.60 -3.45 0.37
C 2.06 2.71 -0.41
O -0.34 0.10 2.69
H 0.35 0.77 -0.27
H 1.22 2.94 -1.06
H 0.81 3.54 1.21
H -1.43 -4.49 0.63
H -2.05 0.65 3.71
C 2.12 -1.04 -1.26
C 1.64 2.85 1.08
C -2.17 -1.23 1.08
H -2.07 -2.89 2.41
H 3.03 -1.64 -1.29
O -0.93 2.24 2.28
H 3.30 0.47 -2.37
H 0.76 -1.54 0.41
C 1.60 -0.89 0.20
O -2.53 -0.29 2.03
C -1.53 -1.20 -2.59
H -1.58 -1.09 3.68
C -1.69 -1.68 -1.27
H -1.62 0.46 -3.91
C -0.11 1.36 2.21
H -1.18 -3.73 -1.70
C -1.96 -2.54 1.39
C -2.27 0.61 -0.59
H -2.28 2.07 -2.13
C 2.40 1.23 -0.51
C -2.12 1.03 -1.88
H 1.38 -1.54 -1.88
C 1.24 1.43 1.57
C -2.06 -0.75 -0.25
H 1.56 0.73 -2.42
H 3.34 1.04 0.02
H 2.88 3.38 -0.66
C -1.46 -3.03 -0.93
H -1.25 -1.91 -3.37
H -2.54 1.30 0.20
H 1.97 1.03 2.28
C -1.66 -0.17 3.11
H 2.40 -1.14 0.92
H 2.47 3.22 1.68
C -1.74 0.12 -2.90
C 2.38 0.40 -1.79